# Conformers, computed (isolated molecules, atoms numbered as in the SMILES, hydrogens last, ±0.004 eV)

## CO[C@]12CSCCC[C@]1(F)CCC[C@H]2C

{"conformer": "1", "shape": "C1-O2-C3-C4 -68°; O2 on C3 axial; C4 on C3 equatorial; C8 on C9 equatorial; F10 on C9 axial; C15 on C14 axial", "delta_e_ev": 0.000}
{"conformer": "2", "shape": "C1-O2-C3-C4 -64°; O2 on C3 axial; C4 on C3 equatorial; C8 on C9 equatorial; F10 on C9 axial; C15 on C14 axial", "delta_e_ev": 0.106}
{"conformer": "3", "shape": "C1-O2-C3-C4 -60°", "delta_e_ev": 0.235}

## CO[C@]12CSCCC[C@@]1(F)CCC[C@@H]2C

{"conformer": "1", "shape": "C1-O2-C3-C4 43°; O2 on C3 axial; C4 on C3 equatorial; C8 on C9 axial; F10 on C9 equatorial; C15 on C14 equatorial", "delta_e_ev": 0.000}
{"conformer": "2", "shape": "C1-O2-C3-C4 63°; O2 on C3 axial; C4 on C3 equatorial; C8 on C9 axial; F10 on C9 equatorial; C15 on C14 equatorial", "delta_e_ev": 0.002}
{"conformer": "3", "shape": "C1-O2-C3-C4 -52°; O2 on C3 equatorial; C4 on C3 axial; C8 on C9 equatorial; F10 on C9 axial; C15 on C14 axial", "delta_e_ev": 0.112}
{"conformer": "4", "shape": "C1-O2-C3-C4 -71°; O2 on C3 axial; C4 on C3 equatorial; C8 on C9 axial; F10 on C9 equatorial; C15 on C14 equatorial", "delta_e_ev": 0.169}
{"conformer": "5", "shape": "C1-O2-C3-C4 42°; O2 on C3 axial; C4 on C3 equatorial; C8 on C9 axial; F10 on C9 equatorial; C15 on C14 equatorial", "delta_e_ev": 0.180}

## O=C[C@H]1COC[C@H](Br)C[C@H]1B(O)O

{"conformer": "1", "shape": "O1-C2-C3-C4 -90°; C9-C10-B11-O12 176°; C10-B11-O12-H24 4°; C10-B11-O13-H25 -176°; hydrogen bond O12-H···O1 1.87 Å", "delta_e_ev": 0.000}
{"conformer": "2", "shape": "O1-C2-C3-C4 20°; C9-C10-B11-O12 -26°; C10-B11-O12-H24 3°; C10-B11-O13-H25 177°", "delta_e_ev": 0.135}
{"conformer": "3", "shape": "O1-C2-C3-C4 17°; C9-C10-B11-O12 -20°; C10-B11-O12-H24 -177°; C10-B11-O13-H25 178°", "delta_e_ev": 0.173}
{"conformer": "4", "shape": "O1-C2-C3-C4 18°; C9-C10-B11-O12 -42°; C10-B11-O12-H24 -180°; C10-B11-O13-H25 178°", "delta_e_ev": 0.407}
{"conformer": "5", "shape": "O1-C2-C3-C4 126°; C9-C10-B11-O12 -139°; C10-B11-O12-H24 -174°; C10-B11-O13-H25 179°", "delta_e_ev": 0.473}

## O=C[C@H]1COC[C@H](Br)C[C@@H]1B(O)O

{"conformer": "1", "shape": "O1-C2-C3-C4 -134°; C9-C10-B11-O12 88°; C10-B11-O12-H24 9°; C10-B11-O13-H25 178°", "delta_e_ev": 0.000}
{"conformer": "2", "shape": "O1-C2-C3-C4 132°; C9-C10-B11-O12 -101°; C10-B11-O12-H24 -12°; C10-B11-O13-H25 -176°; hydrogen bond O12-H···O1 2.08 Å", "delta_e_ev": 0.047}
{"conformer": "3", "shape": "O1-C2-C3-C4 17°; C9-C10-B11-O12 -110°; C10-B11-O12-H24 -179°; C10-B11-O13-H25 -175°", "delta_e_ev": 0.173}
{"conformer": "4", "shape": "O1-C2-C3-C4 118°; C9-C10-B11-O12 150°; C10-B11-O12-H24 176°; C10-B11-O13-H25 -177°", "delta_e_ev": 0.182}

## O=C[C@H]1COC[C@@H](Br)C[C@H]1B(O)O

{"conformer": "1", "shape": "O1-C2-C3-C4 104°; C9-C10-B11-O12 -100°; C10-B11-O12-H24 178°; C10-B11-O13-H25 -14°; hydrogen bond O13-H···O5 1.89 Å", "delta_e_ev": 0.000}
{"conformer": "2", "shape": "O1-C2-C3-C4 -150°; C9-C10-B11-O12 -20°; C10-B11-O12-H24 -179°; C10-B11-O13-H25 180°", "delta_e_ev": 0.066}
{"conformer": "3", "shape": "O1-C2-C3-C4 -158°; C9-C10-B11-O12 164°; C10-B11-O12-H24 179°; C10-B11-O13-H25 -179°", "delta_e_ev": 0.071}
{"conformer": "4", "shape": "O1-C2-C3-C4 0°; C9-C10-B11-O12 -38°; C10-B11-O12-H24 -177°; C10-B11-O13-H25 177°", "delta_e_ev": 0.073}
{"conformer": "5", "shape": "O1-C2-C3-C4 113°; C9-C10-B11-O12 -158°; C10-B11-O12-H24 -174°; C10-B11-O13-H25 177°", "delta_e_ev": 0.160}

## O=C[C@H]1COC[C@@H](Br)C[C@@H]1B(O)O

{"conformer": "1", "shape": "O1-C2-C3-C4 -108°; C9-C10-B11-O12 163°; C10-B11-O12-H24 7°; C10-B11-O13-H25 180°; hydrogen bond O12-H···O1 1.95 Å", "delta_e_ev": 0.000}
{"conformer": "2", "shape": "O1-C2-C3-C4 -2°; C9-C10-B11-O12 -161°; C10-B11-O12-H24 -178°; C10-B11-O13-H25 178°", "delta_e_ev": 0.020}
{"conformer": "3", "shape": "O1-C2-C3-C4 -157°; C9-C10-B11-O12 -161°; C10-B11-O12-H24 -178°; C10-B11-O13-H25 177°", "delta_e_ev": 0.096}
{"conformer": "4", "shape": "O1-C2-C3-C4 143°; C9-C10-B11-O12 46°; C10-B11-O12-H24 4°; C10-B11-O13-H25 -11°; hydrogen bond O13-H···O1 1.98 Å", "delta_e_ev": 0.116}